Bond dissociation enthalpies of Nc1ccc(CCC2CO2)cc1, computed (isolated molecules, 298.15 K, from a machine-learned potential, ±0.02 eV):

| bond | radicals formed | bond dissociation enthalpy (eV) |
| --- | --- | --- |
| C-H | Nc1[c]cc(CCC2CO2)cc1 + hydrogen atom ([H]) | 4.899 |
| C-H | Nc1c[c]c(CCC2CO2)cc1 + hydrogen atom ([H]) | 4.866 |
| C-C | Nc1cc[c]cc1 + [CH2]CC1CO1 | 4.514 |
| C-N | amino radical ([NH2]) + [c]1ccc(CCC2CO2)cc1 | 4.506 |
| C-H | Nc1ccc(CCC2[CH]O2)cc1 + hydrogen atom ([H]) | 4.493 |
| C-H | Nc1ccc(CC[C]2CO2)cc1 + hydrogen atom ([H]) | 4.449 |
| C-H | Nc1ccc(C[CH]C2CO2)cc1 + hydrogen atom ([H]) | 4.273 |
| C-C | [CH2]Cc1ccc(N)cc1 + [CH]1CO1 | 4.211 |
| N-H | [NH]c1ccc(CCC2CO2)cc1 + hydrogen atom ([H]) | 3.902 |
| C-H | Nc1ccc([CH]CC2CO2)cc1 + hydrogen atom ([H]) | 3.808 |
| C-C | [CH2]c1ccc(N)cc1 + [CH2]C1CO1 | 3.243 |